## Reaction energies, calculated (gas phase, 298.15 K, ±0.4 to 1.1 kcal/mol)

| reaction | type | heat of reaction (kcal/mol) |
| --- | --- | --- |
| CS(=O)C(O)(C#N)CO + O → CS(=O)C(O)(CO)C(N)=O | addition of water to the C≡N bond | -26.1 |
| CS(=O)C(O)(C#N)CO + ClCl → CS(=O)C(O)(C#N)C(O)Cl + Cl | chlorination of a saturated carbon | -29.7 |
| CS(=O)C(O)(C#N)CO + C → CC#N + CS(=O)C(O)CO | exchange of groups with methane | -1.9 |
| CS(=O)C(O)(C#N)CO → CS(=O)C(O)(C#N)C=O + [H][H] | loss of hydrogen from the alcohol | 25.4 |
| N=C(Cc1ccncc1)c1ccc([N+](=O)[O-])cc1 + ClCl → N=C(Cc1ccncc1Cl)c1ccc([N+](=O)[O-])cc1 + Cl | chlorination of the aromatic ring | -28.8 |
| N=C(Cc1ccncc1)c1ccc([N+](=O)[O-])cc1 + O[N+](=O)[O-] → N=C(Cc1ccncc1)c1ccc([N+](=O)[O-])cc1[N+](=O)[O-] + O | nitration of the aromatic ring with nitric acid | -23.2 |
| N=C(Cc1ccncc1)c1ccc([N+](=O)[O-])cc1 + ClCl → N=C(Cc1ccncc1)c1ccc([N+](=O)[O-])cc1Cl + Cl | chlorination of the aromatic ring | -25.7 |
| N=C(Cc1ccncc1)c1ccc([N+](=O)[O-])cc1 + 3 [H][H] → N=C(Cc1ccncc1)c1ccc(N)cc1 + 2 O | reduction of the nitro group with hydrogen | -110.8 |
| C1CC2SCCC2CN1 + ClCl → ClC1CC2CNCCC2S1 + Cl | chlorination of a saturated carbon | -29.4 |
| C1CC2SCCC2CN1 + ClCl → ClC1CNCC2CCSC12 + Cl | chlorination of a saturated carbon | -32.0 |
| C1CC2SCCC2CN1 + OO → O=S1CCC2CNCCC21 + O | oxidation of the sulfur atom with hydrogen peroxide | -51.8 |
| O=C(OO)c1ccccc1 + CSC → O=C(O)c1ccccc1 + CS(C)=O | oxidation of dimethyl sulfide by the hydroperoxide | -48.2 |
| O=C(OO)c1ccccc1 + O[N+](=O)[O-] → O=C(OO)c1cccc([N+](=O)[O-])c1 + O | nitration of the aromatic ring with nitric acid | -28.2 |
| O=C(OO)c1ccccc1 + C → Cc1ccccc1 + O=COO | exchange of groups with methane | 10.5 |
| O=C(OO)c1ccccc1 + ClCl → O=C(OO)c1ccc(Cl)cc1 + Cl | chlorination of the aromatic ring | -28.9 |
| BrCBr + ClCl → ClC(Br)Br + Cl | chlorination of a saturated carbon | -22.7 |
| BrCBr + Cl → ClCBr + Br | exchange of bromine for chlorine | 1.8 |
| BrCBr + N → NCBr + Br | exchange of bromine for amino | -4.6 |
| O=C(O)c1cccc(NCCl)c1 + C → Cc1cccc(NCCl)c1 + O=CO | exchange of groups with methane | 9.9 |
| O=C(O)c1cccc(NCCl)c1 + CO → COC(=O)c1cccc(NCCl)c1 + O | esterification with methanol | -4.9 |
| O=C(O)c1cccc(NCCl)c1 + ClCl → O=C(O)c1cccc(NCCl)c1Cl + Cl | chlorination of the aromatic ring | -24.5 |
| O=C(O)c1cccc(NCCl)c1 + ClCl → O=C(O)c1cccc(NC(Cl)Cl)c1 + Cl | chlorination of a saturated carbon | -25.2 |
| CC#Cc1cc(N)on1 + ClCl → Nc1cc(C#CCCl)no1 + Cl | chlorination of a saturated carbon | -23.4 |
| CC#Cc1cc(N)on1 + ClCl → CC#Cc1noc(N)c1Cl + Cl | chlorination of the aromatic ring | -25.6 |
| CC#Cc1cc(N)on1 + [H][H] → CC=Cc1cc(N)on1 | hydrogenation of the C#C bond to C=C | -42.4 |
| COCNC(=O)NCc1ccccc1 + O[N+](=O)[O-] → COCNC(=O)NCc1ccccc1[N+](=O)[O-] + O | nitration of the aromatic ring with nitric acid | -30.7 |
| COCNC(=O)NCc1ccccc1 + C → CNC(=O)NCOC + Cc1ccccc1 | exchange of groups with methane | 3.8 |
| COCNC(=O)NCc1ccccc1 + O → COCNC(=O)O + NCc1ccccc1 | hydrolysis of the C(=O)-N bond | 4.3 |
| COCNC(=O)NCc1ccccc1 + O[N+](=O)[O-] → COCNC(=O)NCc1cccc([N+](=O)[O-])c1 + O | nitration of the aromatic ring with nitric acid | -29.6 |
| N#CCC(O)Cc1ccccc1 + ClCl → N#CCC(O)Cc1ccc(Cl)cc1 + Cl | chlorination of the aromatic ring | -29.0 |
| N#CCC(O)Cc1ccccc1 + ClCl → N#CCC(O)(Cl)Cc1ccccc1 + Cl | chlorination of a saturated carbon | -32.9 |
| N#CCC(O)Cc1ccccc1 + O → NC(=O)CC(O)Cc1ccccc1 | addition of water to the C≡N bond | -19.1 |
| N#CCC(O)Cc1ccccc1 + ClCl → N#CCC(O)Cc1cccc(Cl)c1 + Cl | chlorination of the aromatic ring | -29.2 |
| CC(C)C(F)c1ccccc1 + ClCl → CC(C)C(F)c1ccc(Cl)cc1 + Cl | chlorination of the aromatic ring | -29.3 |
| CC(C)C(F)c1ccccc1 + O[N+](=O)[O-] → CC(C)C(F)c1ccccc1[N+](=O)[O-] + O | nitration of the aromatic ring with nitric acid | -27.6 |
| CC(C)C(F)c1ccccc1 + ClCl → CC(C)C(F)c1ccccc1Cl + Cl | chlorination of the aromatic ring | -29.5 |
| CC(C)C(F)c1ccccc1 + ClCl → CC(CCl)C(F)c1ccccc1 + Cl | chlorination of a saturated carbon | -28.7 |
| OCc1ccc2ccc(Br)cc2n1 → O=Cc1ccc2ccc(Br)cc2n1 + [H][H] | loss of hydrogen from the alcohol | 18.3 |
| OCc1ccc2ccc(Br)cc2n1 + C → CO + Cc1ccc2ccc(Br)cc2n1 | exchange of groups with methane | 6.8 |
| OCc1ccc2ccc(Br)cc2n1 + ClCl → OCc1ccc2c(Cl)cc(Br)cc2n1 + Cl | chlorination of the aromatic ring | -28.4 |
| OCc1ccc2ccc(Br)cc2n1 + ClCl → OC(Cl)c1ccc2ccc(Br)cc2n1 + Cl | chlorination of a saturated carbon | -33.0 |
| C1CC2CCSC2C1 + OO → O=S1CCC2CCCC21 + O | oxidation of the sulfur atom with hydrogen peroxide | -52.3 |
| C1CC2CCSC2C1 + ClCl → ClC1CC2CCCC2S1 + Cl | chlorination of a saturated carbon | -30.2 |
| C1CC2CCSC2C1 + ClCl → ClC12CCCC1SCC2 + Cl | chlorination of a saturated carbon | -32.1 |